## Electron affinities of radicals (calculated, isolated molecules, 298.15 K, ±0.02 eV)

| radical | anion | electron affinity (eV) |
| --- | --- | --- |
| [NH]CC1CCC([N+](=O)[O-])CC1 | [NH-]CC1CCC([N+](=O)[O-])CC1 | 1.151 |